Geometry (computed, isolated molecules, Å, at the energy minimum)

29
C10H17NO
H 0.2458 1.3286 -2.8156
C 0.9315 0.0159 -1.3992
H -1.7155 0.9979 -1.3561
H 0.0095 -0.6029 1.9132
H 1.5849 0.5320 0.5753
H -1.5448 -1.4132 -0.5771
C -0.1880 1.5884 0.0403
H 1.9007 -0.4704 -1.5191
H 2.6489 -1.3199 1.3492
C 2.0658 -2.2369 1.4279
C 0.6370 0.2956 0.0845
H -0.0587 3.1270 -1.5230
C -2.2651 0.2577 0.5773
N 0.9205 1.3321 -2.0666
C -0.0347 -0.8593 0.8483
H 0.1829 -0.6530 -1.8274
C -1.6488 1.3275 -0.3141
H 1.8311 -2.3809 2.4837
H -1.9358 -1.8268 1.0718
H -2.2077 2.2625 -0.2440
H 2.6446 -3.0818 1.0683
C -1.4927 -1.0484 0.4496
C 0.5455 2.3435 -1.0655
O 0.4130 -3.0074 -0.0978
H 1.4483 2.8100 -0.6645
H -2.2483 0.5955 1.6184
H -3.3116 0.1011 0.3128
C 0.7773 -2.1275 0.6521
H -0.1356 2.1133 0.9975

Structure: CC(=O)[C@@H]1CCC[C@@H]2CNC[C@@H]21

24
C7H12F3NO
F 2.7807 -2.4470 1.3617
H -0.2491 -2.1789 -1.0015
H 1.2748 1.9593 -0.8441
H -2.2329 1.5814 -2.0194
H 1.7654 0.9817 0.5381
H -0.8830 -1.7721 0.6191
F 0.7758 -2.9877 1.9395
C -0.1934 -1.4786 -0.1735
H -0.6784 1.6154 2.3296
C -0.3840 1.0795 0.2670
H -1.7395 0.3165 1.7933
H -1.4511 1.1045 -3.5254
H -0.5415 2.0060 -2.3075
N -0.9053 -0.0503 -1.8910
C -1.2962 1.2328 -2.4586
H -0.0307 -0.0062 2.1180
C 1.0195 1.6878 0.1795
O 1.1458 -1.4568 0.3661
H -1.0983 1.8334 -0.0687
C -0.7308 0.7212 1.7099
F 1.5469 -3.6217 0.0408
H 1.0712 2.5861 0.7944
C 1.5486 -2.6080 0.9119
C -0.5143 -0.0981 -0.6790

Structure: C/N=C(/COC(F)(F)F)C(C)C

24
C7H12F3NO
C -0.5284 2.7910 0.1014
C 0.0095 -1.2484 -2.8424
H 0.8181 0.7137 -1.4828
C 1.3351 -1.2616 1.0626
H -0.5315 3.6581 0.7546
H 1.4634 -2.1926 1.6132
C -0.2840 0.4665 0.3386
H -0.7495 -1.5628 0.7018
H -0.4425 -1.5325 3.1424
H -1.4527 2.8050 -0.4813
H -0.9238 0.9813 -1.6507
N -0.4410 1.5880 0.9176
C -0.1678 0.3647 -1.1669
O -0.3494 -0.9973 -1.5787
F -0.6310 -0.4720 -3.7237
H 0.3113 2.8897 -0.5917
H 1.9952 -0.5134 1.5031
F -0.2708 -2.5083 -3.1133
C -0.1208 -0.7929 1.1533
H -1.5641 -0.2453 2.6736
F 1.3189 -1.0565 -3.0479
H 0.0952 0.1532 3.0827
C -0.5353 -0.5914 2.6010
H 1.6460 -1.4363 0.0335

Structure: C/N=C(\COC(F)(F)F)C(C)C